Vibrations, calculated (gas phase, harmonic):

**CC(=O)N/C=C/[C@@H](O)C(F)(F)F, C6H8F3NO2**

Frequencies (harmonic, cm-1): 18, 34, 53, 62, 110, 113, 209, 233, 263, 276, 328, 350, 384, 441, 497, 506, 516, 579, 599, 617, 646, 714, 829, 880, 960, 995, 1006, 1058, 1096, 1116, 1168, 1216, 1219, 1244, 1268, 1301, 1320, 1335, 1388, 1406, 1432, 1478, 1497, 1542, 1736, 1778, 3038, 3057, 3135, 3163, 3177, 3214, 3647, 3824
Zero-point energy: 91.6 kcal/mol
Entropy at 298.15 K (vibrations below 60 cm^-1 counted as 60): 476.4 J/(mol K)
Rotational constants (GHz): 2.147, 0.348, 0.339

**CC(=O)N/C=C\[C@@H](O)C(F)(F)F, C6H8F3NO2**

Frequencies (harmonic, cm-1): 14, 21, 61, 66, 118, 140, 204, 237, 246, 306, 358, 401, 418, 455, 482, 539, 576, 597, 628, 665, 694, 744, 773, 869, 947, 999, 1000, 1008, 1059, 1091, 1162, 1194, 1222, 1257, 1266, 1304, 1326, 1394, 1395, 1408, 1453, 1478, 1496, 1533, 1730, 1772, 3040, 3056, 3134, 3164, 3211, 3227, 3631, 3832
Zero-point energy: 92.1 kcal/mol
Entropy at 298.15 K (vibrations below 60 cm^-1 counted as 60): 468.1 J/(mol K)
Rotational constants (GHz): 1.934, 0.452, 0.429

**CC(C)(C)CN(C=O)CCO, C8H17NO2**

Frequencies (harmonic, cm-1): 34, 82, 88, 106, 190, 229, 236, 248, 269, 291, 294, 308, 339, 376, 382, 407, 443, 484, 502, 658, 716, 758, 809, 895, 925, 935, 955, 957, 961, 1023, 1033, 1053, 1068, 1083, 1117, 1210, 1217, 1251, 1260, 1295, 1319, 1332, 1374, 1390, 1400, 1404, 1405, 1432, 1434, 1459, 1482, 1484, 1488, 1491, 1495, 1499, 1508, 1516, 1517, 1527, 1728, 2996, 3013, 3025, 3026, 3029, 3034, 3046, 3081, 3084, 3099, 3102, 3103, 3109, 3112, 3121, 3126, 3681
Zero-point energy: 157.2 kcal/mol
Entropy at 298.15 K (vibrations below 60 cm^-1 counted as 60): 459.0 J/(mol K)
Rotational constants (GHz): 1.866, 0.654, 0.575

**O=C(O)OC[C@@H]1C[C@@H]2OCC[C@@]2(O)CS1, C9H14O5S**

Frequencies (harmonic, cm-1): 30, 45, 72, 94, 112, 176, 181, 215, 244, 264, 326, 327, 350, 389, 413, 430, 493, 507, 555, 565, 595, 638, 672, 700, 704, 748, 774, 808, 835, 884, 908, 944, 954, 999, 1011, 1035, 1051, 1067, 1096, 1109, 1128, 1137, 1144, 1170, 1202, 1218, 1227, 1242, 1260, 1272, 1290, 1308, 1323, 1346, 1360, 1373, 1388, 1402, 1413, 1430, 1450, 1469, 1488, 1489, 1497, 1531, 1814, 2941, 3040, 3057, 3058, 3066, 3069, 3076, 3094, 3106, 3120, 3139, 3140, 3730, 3820
Zero-point energy: 148.9 kcal/mol
Entropy at 298.15 K (vibrations below 60 cm^-1 counted as 60): 493.5 J/(mol K)
Rotational constants (GHz): 1.348, 0.278, 0.257

**O=C(O)OC[C@@H]1C[C@@H]2OCC[C@]2(O)CS1, C9H14O5S**

Frequencies (harmonic, cm-1): 21, 52, 54, 78, 119, 143, 196, 231, 243, 312, 341, 356, 366, 380, 422, 441, 465, 482, 543, 562, 566, 632, 656, 672, 712, 761, 778, 804, 865, 894, 898, 950, 954, 976, 1012, 1025, 1044, 1076, 1084, 1102, 1118, 1140, 1162, 1176, 1198, 1223, 1228, 1256, 1266, 1274, 1279, 1293, 1323, 1328, 1351, 1376, 1381, 1394, 1406, 1414, 1444, 1463, 1478, 1498, 1508, 1525, 1818, 2996, 3030, 3053, 3062, 3066, 3071, 3090, 3103, 3128, 3129, 3139, 3155, 3759, 3817
Zero-point energy: 148.9 kcal/mol
Entropy at 298.15 K (vibrations below 60 cm^-1 counted as 60): 495.8 J/(mol K)
Rotational constants (GHz): 0.930, 0.334, 0.274

**O=C(O)OC[C@@H]1C[C@H]2OCC[C@@]2(O)CS1, C9H14O5S**

Frequencies (harmonic, cm-1): 30, 40, 63, 82, 120, 146, 180, 189, 217, 248, 274, 316, 324, 403, 437, 454, 463, 482, 557, 563, 594, 650, 664, 698, 707, 782, 800, 807, 822, 861, 910, 952, 962, 985, 1002, 1035, 1046, 1084, 1097, 1112, 1123, 1135, 1160, 1198, 1221, 1226, 1229, 1248, 1258, 1276, 1291, 1303, 1309, 1339, 1366, 1371, 1396, 1406, 1409, 1428, 1454, 1456, 1470, 1503, 1514, 1537, 1819, 2982, 3030, 3048, 3056, 3056, 3064, 3073, 3080, 3098, 3111, 3120, 3128, 3749, 3819
Zero-point energy: 148.7 kcal/mol
Entropy at 298.15 K (vibrations below 60 cm^-1 counted as 60): 501.3 J/(mol K)
Rotational constants (GHz): 1.359, 0.253, 0.242